Calculated reaction enthalpies from bond strengths (gas phase, 298.15 K, bond dissociation enthalpies in kcal/mol, ±0.5 kcal/mol):

CC(=O)NC1CC1 + N -> CC(=O)NC1CC1N + [H][H]
Broken: C-H in CC(=O)NC1CC1 109.1, N-H in N 107.2
Formed: C-N in CC(=O)NC1CC1N 97.2, H-H in [H][H] 104.1
ΔH = 216.3 - 201.3 = 15.0 kcal/mol

COC1CCN(C=O)CC1 + [H][H] -> C=O + COC1CCNCC1
Broken: C-N in COC1CCN(C=O)CC1 95.0, H-H in [H][H] 104.1
Formed: C-H in C=O 88.1, N-H in COC1CCNCC1 94.7
ΔH = 199.1 - 182.8 = 16.3 kcal/mol